One bond to hydrogen stretched or pressed, calculated positions (Å) and forces (kJ/mol/Å, ±0.9). Atoms in the order of the SMILES, hydrogens last

molecule                  bond    relaxed length (Å)  length (Å)  force on H, away from its neighbour (kJ/mol/Å)  energy above the relaxed shape (kJ/mol)
O=C(O)CC[C@@H](Br)C1CCC1  C5–H16  1.091               0.960       610.2                                           34.9
OCCCC[C@@H]1CO1           C4–H14  1.094               1.313       -365.6                                          49.5

# O=C(O)CC[C@@H](Br)C1CCC1

atom  x (Å)   y (Å)   z (Å)   Fx (kJ/mol/Å)  Fy (kJ/mol/Å)  Fz (kJ/mol/Å)
O1    -2.646  -2.766  0.599   1.1            0.3            3.4
C2    -2.646  -2.359  -0.533  -2.3           -0.5           -5.3
O3    -3.372  -2.939  -1.513  1.7            2.2            1.8
C4    -1.876  -1.177  -1.046  8.4            -4.4           -11.4
C5    -1.002  -0.554  0.024   326.4          -179.1         -442.6
C6    -0.157  0.601   -0.473  6.3            -4.3           -9.7
Br7   -1.310  2.085   -1.060  -0.4           -0.4           1.1
C8    0.795   1.119   0.570   2.5            -0.1           -0.6
C9    1.844   2.178   0.174   -1.3           0.1            1.6
C10   2.864   1.432   1.064   0.1            1.7            0.3
C11   1.962   0.182   0.977   -0.3           1.0            0.8
H12   -3.840  -3.676  -1.101  -0.4           -0.9           0.6
H13   -2.594  -0.456  -1.439  -0.9           0.6            0.4
H14   -1.283  -1.509  -1.901  -3.4           0.1            0.6
H15   -0.319  -1.311  0.417   5.8            -2.6           -7.9
H16   -1.540  -0.263  0.764   -344.2         186.1          468.2
H17   0.387   0.327   -1.377  1.2            2.4            -0.5
H18   0.239   1.440   1.452   -0.4           0.4            1.0
H19   2.097   2.090   -0.883  -0.1           -0.8           0.0
H20   1.622   3.217   0.400   0.1            -0.3           -0.2
H21   3.885   1.346   0.704   0.0            -0.6           0.0
H22   2.876   1.838   2.074   -0.1           -0.4           -0.7
H23   1.837   -0.430  1.866   0.0            -0.1           -0.1
H24   2.253   -0.456  0.141   0.1            -0.4           -0.7

# OCCCC[C@@H]1CO1

atom  x (Å)   y (Å)   z (Å)   Fx (kJ/mol/Å)  Fy (kJ/mol/Å)  Fz (kJ/mol/Å)
O1    -0.518  2.026   0.224   -3.7           0.8            -1.6
C2    -0.713  1.730   -1.149  -4.9           -0.1           6.8
C3    -0.144  0.390   -1.584  9.2            -21.2          -12.8
C4    -0.794  -0.840  -0.949  111.7          -244.8         -139.1
C5    -0.571  -1.004  0.555   10.0           -19.4          -14.0
C6    0.880   -1.049  0.932   -0.1           -0.3           1.8
C7    1.355   -0.542  2.218   -1.6           -0.5           2.2
O8    1.568   0.216   1.020   0.9            1.9            -0.9
H9    0.327   1.650   0.495   3.0            -0.3           0.4
H10   -1.792  1.747   -1.317  0.5            1.0            0.2
H11   -0.273  2.518   -1.768  0.5            -2.9           -0.2
H12   -0.270  0.323   -2.668  0.1            1.0            3.2
H13   0.933   0.383   -1.401  0.0            0.2            0.0
H14   -0.335  -1.910  -1.557  -129.7         296.9          169.4
H15   -1.869  -0.814  -1.142  7.2            -17.4          -9.3
H16   -1.051  -0.193  1.101   -2.0           3.4            -4.2
H17   -1.027  -1.942  0.882   -0.5           1.7            0.4
H18   1.480   -1.811  0.445   -1.0           -0.4           -1.2
H19   0.635   -0.111  2.903   1.0            0.1            -1.1
H20   2.256   -0.943  2.660   -0.1           0.2            -0.2